# Proton affinity by substituent, calculated (isolated molecules, 298.15 K, ±2 kJ/mol)

substituent,molecule,product,proton affinity (kJ/mol)
dimethylamino,CN(C)CC(N)CC(F)(F)F,CN(C)CC([NH3+])CC(F)(F)F,938
amino,NCC(N)CC(F)(F)F,NCC([NH3+])CC(F)(F)F,934
ethyl,CCCC(N)CC(F)(F)F,CCCC([NH3+])CC(F)(F)F,911
carboxy,NC(CC(=O)O)CC(F)(F)F,[NH3+]C(CC(=O)O)CC(F)(F)F,916
methylsulfonyl,CS(=O)(=O)CC(N)CC(F)(F)F,CS(=O)(=O)CC([NH3+])CC(F)(F)F,915
trifluoromethyl,NC(CC(F)(F)F)CC(F)(F)F,[NH3+]C(CC(F)(F)F)CC(F)(F)F,877
nitro,NC(C[N+](=O)[O-])CC(F)(F)F,[NH3+]C(C[N+](=O)[O-])CC(F)(F)F,878
ethynyl,C#CCC(N)CC(F)(F)F,C#CCC([NH3+])CC(F)(F)F,903
bromo,NC(CBr)CC(F)(F)F,[NH3+]C(CBr)CC(F)(F)F,889
hydroxymethyl,NC(CCO)CC(F)(F)F,[NH3+]C(CCO)CC(F)(F)F,942
isopropyl,CC(C)CC(N)CC(F)(F)F,CC(C)CC([NH3+])CC(F)(F)F,915
formyl,NC(CC=O)CC(F)(F)F,[NH3+]C(CC=O)CC(F)(F)F,911